Reaction enthalpies from bond strengths, computed (gas phase, 298.15 K, bond dissociation enthalpies in kcal/mol, machine-learned potential, ±0.5 kcal/mol)

OOCC=Cc1ccco1 + O (water) -> Oc1ccco1 (2-hydroxyfuran) + C=CCOO: ΔH 16.7 kcal/mol
  broken: C-C in OOCC=Cc1ccco1 127.6, O-H in O (water) 118.6
  formed: C-O in Oc1ccco1 (2-hydroxyfuran) 118.0, C-H in C=CCOO 111.5